Relaxed molecules, calculated positions (bohr). Atoms in no particular order

Positions:
H1 -2.257 -2.831 1.756
C2 -0.641 -3.994 2.262
H3 -3.311 4.219 -1.969
C4 0.005 0.461 -1.536
H5 -0.864 -4.667 4.190
C6 0.205 3.052 -0.469
O7 -1.866 -0.287 -2.633
H8 1.859 3.549 0.617
H9 -0.515 -5.602 0.989
C10 2.234 -1.257 -1.089
C11 -1.645 4.701 -0.897
H12 4.013 -0.270 -1.401
H13 2.108 -2.901 -2.315
S14 2.250 -2.198 2.198
Br15 -1.575 8.025 0.302

Bonds of each atom but hydrogen, with their lengths:
C2: H1 2.054, H5 2.054, H9 2.055, S14 3.404
C4: C6 2.809, O7 2.294, C10 2.850
C6: C4 2.809, H8 2.040, C11 2.515
O7: C4 2.294
C10: C4 2.850, H12 2.058, H13 2.055, S14 3.419
C11: H3 2.039, C6 2.515, Br15 3.534
S14: C2 3.404, C10 3.419
Br15: C11 3.534

Double bonds: C4=O7, C6=C11

SMILES: CSCC(=O)/C=C/Br

Atoms in the order of the SMILES: C2, S14, C10, C4, O7, C6, C11, Br15

---

Positions:
O1 1.986 -3.002 -0.934
H2 -5.121 5.149 2.681
C3 -2.396 4.363 -0.170
Cl4 3.605 -10.181 -1.150
H5 1.988 -6.957 -3.736
H6 -5.185 7.263 0.070
C7 0.796 0.891 -0.205
H8 5.049 -6.249 -2.622
C9 -0.340 2.986 1.290
H10 1.509 1.242 -2.095
C11 3.219 -7.015 -2.095
C12 2.080 -5.411 -0.013
O13 1.388 -6.091 2.011
C14 -3.969 6.193 1.329
H15 -1.085 2.265 3.069
H16 -2.763 7.468 2.410
O17 -2.719 3.998 -2.402
H18 1.107 4.384 1.770
N19 0.853 -1.293 0.797

Bonds of each atom but hydrogen, with their lengths:
O1: C12 2.581, N19 2.683
C3: C9 2.873, C14 2.841, O17 2.285
Cl4: C11 3.326
C7: C9 2.813, H10 2.050, N19 2.404
C9: C3 2.873, C7 2.813, H15 2.059, H18 2.068
C11: Cl4 3.326, H5 2.052, H8 2.053, C12 2.864
C12: O1 2.581, C11 2.864, O13 2.245
O13: C12 2.245
C14: H2 2.060, C3 2.841, H6 2.051, H16 2.061
O17: C3 2.285
N19: O1 2.683, C7 2.404

Double bonds: C3=O17, C7=N19, C12=O13

SMILES: CC(=O)C/C=N/OC(=O)CCl

Atoms in the order of the SMILES: C14, C3, O17, C9, C7, N19, O1, C12, O13, C11, Cl4

---

Positions:
H1 2.092 -5.741 -2.625
C2 -2.829 0.415 2.907
C3 1.719 1.597 2.656
H4 -7.418 1.281 4.770
H5 3.082 2.494 -6.638
C6 1.549 0.564 -3.412
H7 -2.195 3.745 5.279
H8 0.763 2.258 -2.586
H9 -6.576 4.085 6.677
F10 1.893 1.850 5.166
F11 3.885 0.568 1.872
C12 -3.591 2.405 4.628
C13 -5.992 2.604 5.401
C14 1.269 -1.784 -2.268
H15 -4.303 -0.876 2.304
C16 -0.229 -2.139 0.097
C17 2.853 0.697 -5.690
C18 2.305 -3.889 -3.454
H19 4.457 -5.136 -6.659
C20 -0.521 0.009 1.922
F21 1.614 3.948 1.700
C22 3.604 -3.542 -5.705
N23 3.885 -1.297 -6.831
O24 -1.316 -4.121 0.491

Bonds of each atom but hydrogen, with their lengths:
C2: C12 2.739, H15 2.050, C20 2.542
C3: F10 2.529, F11 2.523, C20 2.842, F21 2.540
C6: H8 2.042, C14 2.627, C17 2.628
F10: C3 2.529
F11: C3 2.523
C12: C2 2.739, H7 2.042, C13 2.530
C13: H4 2.045, H9 2.040, C12 2.530
C14: C6 2.627, C16 2.822, C18 2.629
C16: C14 2.822, C20 2.834, O24 2.295
C17: H5 2.045, C6 2.628, N23 2.519
C18: H1 2.040, C14 2.629, C22 2.622
C20: C2 2.542, C3 2.842, C16 2.834
F21: C3 2.540
C22: C18 2.622, H19 2.044, N23 2.527
N23: C17 2.519, C22 2.527
O24: C16 2.295

Double bonds: C2=C20, C12=C13, C16=O24
Aromatic bonds: C6:C14, C6:C17, C14:C18, C17:N23, C18:C22, C22:N23

SMILES: C=C/C=C(/C(=O)c1ccncc1)C(F)(F)F

Atoms in the order of the SMILES: C13, C12, C2, C20, C16, O24, C14, C18, C22, N23, C17, C6, C3, F10, F11, F21

---

Positions:
C1 4.851 -1.684 2.967
C2 -1.663 -1.378 1.117
H3 7.848 -1.293 5.870
C4 -3.606 1.811 -1.774
H5 -1.847 -2.751 2.625
C6 0.962 -0.974 0.109
H7 -5.530 -0.513 1.086
H8 2.878 1.346 -2.772
C9 -4.825 -1.049 -5.033
H10 -4.319 3.602 -1.035
H11 -6.292 -1.268 -6.452
H12 -4.864 -2.669 -3.755
H13 -2.983 -0.984 -5.962
H14 -0.813 3.578 -4.297
C15 5.083 1.697 5.728
H16 1.638 -2.773 -0.666
H17 5.396 -3.451 2.100
H18 5.674 2.963 7.206
C19 1.035 0.964 -1.964
C20 2.789 -0.333 2.195
C21 -0.993 2.205 -2.791
C22 -3.686 -0.133 0.284
S23 2.456 2.380 3.962
C24 6.173 -0.522 4.999
O25 -5.360 1.233 -3.747

Bonds of each atom but hydrogen, with their lengths:
C1: H17 2.042, C20 2.583, C24 2.688
C2: H5 2.048, C6 2.841, C22 2.517
C4: H10 2.065, C21 2.831, C22 2.832, O25 2.702
C6: C2 2.841, H16 2.072, C19 2.839, C20 2.846
C9: H11 2.053, H12 2.064, H13 2.064, O25 2.673
C15: H18 2.034, S23 3.238, C24 2.577
C19: C6 2.839, H8 2.048, C21 2.517
C20: C1 2.583, C6 2.846, S23 3.255
C21: C4 2.831, H14 2.046, C19 2.517
C22: C2 2.517, C4 2.832, H7 2.046
S23: C15 3.238, C20 3.255
C24: C1 2.688, H3 2.039, C15 2.577
O25: C4 2.702, C9 2.673

Double bonds: C2=C22, C19=C21
Aromatic bonds: C1:C20, C1:C24, C15:S23, C15:C24, C20:S23

SMILES: CO[C@@H]1C=C[C@@H](c2cccs2)C=C1

Atoms in the order of the SMILES: C9, O25, C4, C21, C19, C6, C20, C1, C24, C15, S23, C2, C22

---

Positions:
C1 -0.154 -2.226 -2.104
H2 4.636 -0.676 -2.807
C3 1.214 4.394 -0.484
H4 6.211 4.804 -2.008
N5 1.700 -1.319 -0.307
C6 -0.965 -1.715 3.529
C7 1.090 -1.049 2.209
H8 -7.845 -3.105 1.040
H9 -0.414 3.377 0.253
H10 -6.526 -6.123 1.474
H11 2.576 -0.210 3.331
H12 -1.688 -0.877 -2.434
H13 0.554 6.165 -1.304
O14 -3.080 -2.813 2.409
H15 -1.075 -1.462 5.542
C16 -5.070 -3.291 3.939
H17 5.884 3.248 -4.940
H18 4.970 0.767 0.171
O19 -5.105 -2.835 6.165
H20 -8.725 -4.925 3.726
C21 2.650 2.846 -2.438
H22 2.440 4.858 1.111
H23 1.363 2.399 -3.995
H24 0.804 -2.576 -3.893
C25 4.873 4.329 -3.508
C26 -7.191 -4.445 2.456
H27 -0.979 -3.983 -1.443
H28 4.241 6.091 -4.366
C29 3.615 0.353 -1.333

Bonds of each atom but hydrogen, with their lengths:
C1: N5 2.737, H12 2.069, H24 2.059, H27 2.051
C3: H9 2.056, H13 2.060, C21 2.877, H22 2.065
N5: C1 2.737, C7 2.603, C29 2.741
C6: C7 2.532, O14 2.633, H15 2.032
C7: N5 2.603, C6 2.532, H11 2.042
O14: C6 2.633, C16 2.555
C16: O14 2.555, O19 2.272, C26 2.834
O19: C16 2.272
C21: C3 2.877, H23 2.069, C25 2.879, C29 2.893
C25: H4 2.065, H17 2.059, C21 2.879, H28 2.059
C26: H8 2.056, H10 2.055, C16 2.834, H20 2.049
C29: H2 2.067, N5 2.741, H18 2.066, C21 2.893

Double bonds: C6=C7, C16=O19

SMILES: CC(=O)O/C=C\N(C)CC(C)C

Atoms in the order of the SMILES: C26, C16, O19, O14, C6, C7, N5, C1, C29, C21, C25, C3

---

Positions:
H1 -1.940 6.691 1.179
H2 -1.985 2.146 -0.146
H3 4.242 -1.670 -0.588
H4 -3.091 -7.262 -1.438
C5 1.901 1.264 1.023
C6 2.558 -0.599 -1.107
C7 -1.301 -3.737 -1.925
O8 0.543 4.961 -1.472
H9 3.595 2.387 1.419
H10 -3.779 -5.733 -4.319
H11 2.570 -1.737 3.868
H12 -5.149 -4.644 -1.484
C13 1.273 -0.163 3.413
C14 -0.175 5.672 1.042
C15 0.473 -2.340 -1.621
C16 -3.441 -5.435 -2.313
H17 1.359 6.364 2.210
O18 -0.486 0.326 4.777
C19 -0.187 3.029 0.276
H20 3.024 0.482 -2.796

Bonds of each atom but hydrogen, with their lengths:
C5: C6 2.905, H9 2.071, C13 2.854, C19 2.834
C6: H3 2.062, C5 2.905, C15 2.765, H20 2.059
C7: C15 2.278, C16 2.759
O8: C14 2.709, C19 2.706
C13: C5 2.854, H11 2.090, O18 2.279
C14: H1 2.043, O8 2.709, H17 2.048, C19 2.752
C15: C6 2.765, C7 2.278
C16: H4 2.056, C7 2.759, H10 2.056, H12 2.057
O18: C13 2.279
C19: H2 2.047, C5 2.834, O8 2.706, C14 2.752

Double bond: C13=O18
Triple bond: C7#C15

SMILES: CC#CC[C@H](C=O)[C@H]1CO1

Atoms in the order of the SMILES: C16, C7, C15, C6, C5, C13, O18, C19, C14, O8